Electron affinities of radicals (calculated, gas phase, 298.15 K, from a machine-learned potential, ±0.5 kcal/mol)

{"radical": "C1CC(C2CO2)[N]1", "anion": "C1CC(C2CO2)[N-]1", "electron_affinity_kcal_per_mol": 20.8}
{"radical": "C#CC1C[N]CCO1", "anion": "C#CC1C[N-]CCO1", "electron_affinity_kcal_per_mol": 27.4}
{"radical": "[CH2]C(=O)NC=CN(C)C", "anion": "[CH2-]C(=O)NC=CN(C)C", "electron_affinity_kcal_per_mol": 41.5}
{"radical": "CC(=O)[N]C=CN(C)C", "anion": "CC(=O)[N-]C=CN(C)C", "electron_affinity_kcal_per_mol": 42.1}
{"radical": "CC(CC[O])CC1CC1", "anion": "CC(CC[O-])CC1CC1", "electron_affinity_kcal_per_mol": 45.4}
{"radical": "[C]#CC1CNCCO1", "anion": "[C-]#CC1CNCCO1", "electron_affinity_kcal_per_mol": 76.0}